# Conformers (calculated, gas phase, atoms numbered as in the SMILES, hydrogens last, ±0.004 eV)

## NC(=O)[C@@H]1CC[C@@H]2CNC[C@@H]2[C@H]1C(=O)O

| conformer | shape | energy above the lowest (eV) |
| --- | --- | --- |
| 1 | H16-N1-C2-O3 161°; N1-C2-C4-C5 -137°; C11-C12-C13-O14 85°; C12-C13-O15-H31 178°; C2 on C4 equatorial; C8 on C7 axial; C10 on C11 equatorial; C13 on C12 equatorial | 0.000 |
| 2 | H16-N1-C2-O3 164°; N1-C2-C4-C5 -144°; C11-C12-C13-O14 79°; C12-C13-O15-H31 179°; C2 on C4 equatorial; C8 on C7 axial; C10 on C11 equatorial; C13 on C12 equatorial | 0.017 |
| 3 | H16-N1-C2-O3 174°; N1-C2-C4-C5 -86°; C11-C12-C13-O14 24°; C12-C13-O15-H31 -8°; C2 on C4 equatorial; C8 on C7 axial; C10 on C11 equatorial; C13 on C12 equatorial; hydrogen bond O15-H···O3 1.87 Å | 0.042 |
| 4 | H16-N1-C2-O3 2°; N1-C2-C4-C5 -87°; C11-C12-C13-O14 23°; C12-C13-O15-H31 -9°; C2 on C4 equatorial; C8 on C7 axial; C10 on C11 equatorial; C13 on C12 equatorial; hydrogen bond O15-H···O3 1.86 Å | 0.056 |

## NC(=O)[C@@H]1CC[C@@H]2CNC[C@H]2[C@@H]1C(=O)O

| conformer | shape | energy above the lowest (eV) |
| --- | --- | --- |
| 1 | H16-N1-C2-O3 172°; N1-C2-C4-C5 -145°; C11-C12-C13-O14 -4°; C12-C13-O15-H31 -177°; C2 on C4 axial; C8 on C7 equatorial; C10 on C11 equatorial; C13 on C12 equatorial | 0.000 |
| 2 | H16-N1-C2-O3 8°; N1-C2-C4-C5 -59°; C11-C12-C13-O14 19°; C12-C13-O15-H31 -179°; C2 on C4 axial; C8 on C7 equatorial; C10 on C11 equatorial; C13 on C12 equatorial | 0.002 |
| 3 | H16-N1-C2-O3 -175°; N1-C2-C4-C5 135°; C11-C12-C13-O14 -25°; C12-C13-O15-H31 179°; C2 on C4 axial; C8 on C7 equatorial; C10 on C11 equatorial; C13 on C12 equatorial; hydrogen bond N1-H···O14 2.00 Å | 0.003 |
| 4 | H16-N1-C2-O3 9°; N1-C2-C4-C5 -56°; C11-C12-C13-O14 20°; C12-C13-O15-H31 -179°; C2 on C4 axial; C8 on C7 equatorial; C10 on C11 equatorial; C13 on C12 equatorial | 0.040 |
| 5 | H16-N1-C2-O3 176°; N1-C2-C4-C5 -69°; C11-C12-C13-O14 120°; C12-C13-O15-H31 -11°; C2 on C4 axial; C8 on C7 equatorial; C10 on C11 equatorial; C13 on C12 equatorial; hydrogen bond O15-H···O3 1.76 Å | 0.043 |

## C/C=C/[C@@]1(COC=O)C[C@@](Br)(CCl)S[C@@H]1OCC

| conformer | shape | energy above the lowest (eV) |
| --- | --- | --- |
| 1 | C2-C3-C4-C5 -70°; C3-C4-C5-O6 -57°; C4-C5-O6-C7 117°; C5-O6-C7-O8 2°; C9-C10-C12-Cl13 -58° | 0.000 |
| 2 | C2-C3-C4-C5 -115°; C3-C4-C5-O6 71°; C4-C5-O6-C7 177°; C5-O6-C7-O8 1°; C9-C10-C12-Cl13 60° | 0.045 |
| 3 | C2-C3-C4-C5 -72°; C3-C4-C5-O6 -60°; C4-C5-O6-C7 176°; C5-O6-C7-O8 -1°; C9-C10-C12-Cl13 174° | 0.051 |
| 4 | C2-C3-C4-C5 116°; C3-C4-C5-O6 -65°; C4-C5-O6-C7 104°; C5-O6-C7-O8 2°; C9-C10-C12-Cl13 -59° | 0.052 |

## C/C=C/[C@@]1(COC=O)C[C@](Br)(CCl)S[C@@H]1OCC

| conformer | shape | energy above the lowest (eV) |
| --- | --- | --- |
| 1 | C2-C3-C4-C5 117°; C3-C4-C5-O6 -66°; C4-C5-O6-C7 175°; C5-O6-C7-O8 -1°; C9-C10-C12-Cl13 -60° | 0.000 |
| 2 | C2-C3-C4-C5 115°; C3-C4-C5-O6 58°; C4-C5-O6-C7 -177°; C5-O6-C7-O8 1°; C9-C10-C12-Cl13 -60° | 0.019 |
| 3 | C2-C3-C4-C5 116°; C3-C4-C5-O6 -64°; C4-C5-O6-C7 104°; C5-O6-C7-O8 3°; C9-C10-C12-Cl13 -60° | 0.042 |
| 4 | C2-C3-C4-C5 119°; C3-C4-C5-O6 -33°; C4-C5-O6-C7 -77°; C5-O6-C7-O8 0°; C9-C10-C12-Cl13 -60° | 0.047 |
| 5 | C2-C3-C4-C5 -36°; C3-C4-C5-O6 -35°; C4-C5-O6-C7 -78°; C5-O6-C7-O8 1°; C9-C10-C12-Cl13 -60° | 0.091 |